**Deprotonation enthalpies, computed (isolated molecules, 298.15 K, from a machine-learned potential, ±0.6 kcal/mol)**

NC(=O)c1cnc(C(F)(F)F)cn1

{"ion_formed": "[NH-]C(=O)c1cnc(C(F)(F)F)cn1", "atom": "N", "deprotonation_enthalpy_kcal_per_mol": 347.9}

CC(=O)NC1C=C(c2ccc(F)cc2)C1

{"ion_formed": "CC(=O)[N-]C1C=C(c2ccc(F)cc2)C1", "atom": "N", "deprotonation_enthalpy_kcal_per_mol": 354.4}
{"ion_formed": "[CH2-]C(=O)NC1C=C(c2ccc(F)cc2)C1", "atom": "C", "deprotonation_enthalpy_kcal_per_mol": 372.4}

COC(O)COC(F)(F)F

{"ion_formed": "COC([O-])COC(F)(F)F", "atom": "O", "deprotonation_enthalpy_kcal_per_mol": 353.6}